Effects of one substituent (computed, gas phase, 298.15 K, from a machine-learned potential, ±0.6 kcal/mol)

Bond dissociation enthalpy:

substituent	molecule	product	bond dissociation enthalpy (kcal/mol)
methyl	CC(NC(=O)c1ccccc1)c1ccccc1	CC(N[C]=O)c1ccccc1 + [c]1ccccc1	100.9
ethyl	CCC(NC(=O)c1ccccc1)c1ccccc1	CCC(N[C]=O)c1ccccc1 + [c]1ccccc1	101.1
methoxy	COC(NC(=O)c1ccccc1)c1ccccc1	COC(N[C]=O)c1ccccc1 + [c]1ccccc1	101.1
vinyl	C=CC(NC(=O)c1ccccc1)c1ccccc1	C=CC(N[C]=O)c1ccccc1 + [c]1ccccc1	101.2
H	O=C(NCc1ccccc1)c1ccccc1	O=[C]NCc1ccccc1 + [c]1ccccc1	101.3
aminomethyl	NCC(NC(=O)c1ccccc1)c1ccccc1	NCC(N[C]=O)c1ccccc1 + [c]1ccccc1	101.3
amino	NC(NC(=O)c1ccccc1)c1ccccc1	NC(N[C]=O)c1ccccc1 + [c]1ccccc1	101.4
methylthio	CSC(NC(=O)c1ccccc1)c1ccccc1	CSC(N[C]=O)c1ccccc1 + [c]1ccccc1	101.4
hydroxymethyl	O=C(NC(CO)c1ccccc1)c1ccccc1	O=[C]NC(CO)c1ccccc1 + [c]1ccccc1	101.6
ethynyl	C#CC(NC(=O)c1ccccc1)c1ccccc1	C#CC(N[C]=O)c1ccccc1 + [c]1ccccc1	101.7
fluoro	O=C(NC(F)c1ccccc1)c1ccccc1	O=[C]NC(F)c1ccccc1 + [c]1ccccc1	101.9
chloro	O=C(NC(Cl)c1ccccc1)c1ccccc1	O=[C]NC(Cl)c1ccccc1 + [c]1ccccc1	102.1
formyl	O=CC(NC(=O)c1ccccc1)c1ccccc1	O=[C]NC(C=O)c1ccccc1 + [c]1ccccc1	102.2
mercapto	O=C(NC(S)c1ccccc1)c1ccccc1	O=[C]NC(S)c1ccccc1 + [c]1ccccc1	102.4
bromo	O=C(NC(Br)c1ccccc1)c1ccccc1	O=[C]NC(Br)c1ccccc1 + [c]1ccccc1	102.6
cyano	N#CC(NC(=O)c1ccccc1)c1ccccc1	N#CC(N[C]=O)c1ccccc1 + [c]1ccccc1	102.8
hydroxy	O=C(NC(O)c1ccccc1)c1ccccc1	O=[C]NC(O)c1ccccc1 + [c]1ccccc1	102.9

substituent	molecule	product	bond dissociation enthalpy (kcal/mol)
vinyl	C=CC1CCN(C#N)C(=O)C1	C=C[C]1CCN(C#N)C(=O)C1 + [H]	84.2
ethynyl	C#CC1CCN(C#N)C(=O)C1	C#C[C]1CCN(C#N)C(=O)C1 + [H]	87.7
formyl	N#CN1CCC(C=O)CC1=O	N#CN1CC[C](C=O)CC1=O + [H]	87.8
acetyl	CC(=O)C1CCN(C#N)C(=O)C1	CC(=O)[C]1CCN(C#N)C(=O)C1 + [H]	89.4
cyano	N#CC1CCN(C#N)C(=O)C1	N#C[C]1CCN(C#N)C(=O)C1 + [H]	90.4
methoxycarbonyl	COC(=O)C1CCN(C#N)C(=O)C1	COC(=O)[C]1CCN(C#N)C(=O)C1 + [H]	91.6
methylthio	CSC1CCN(C#N)C(=O)C1	CS[C]1CCN(C#N)C(=O)C1 + [H]	92.6
carbamoyl	N#CN1CCC(C(N)=O)CC1=O	N#CN1CC[C](C(N)=O)CC1=O + [H]	92.8
mercapto	N#CN1CCC(S)CC1=O	N#CN1CC[C](S)CC1=O + [H]	93.0
methoxy	COC1CCN(C#N)C(=O)C1	CO[C]1CCN(C#N)C(=O)C1 + [H]	95.1
hydroxy	N#CN1CCC(O)CC1=O	N#CN1CC[C](O)CC1=O + [H]	95.5
tert-butyl	CC(C)(C)C1CCN(C#N)C(=O)C1	CC(C)(C)[C]1CCN(C#N)C(=O)C1 + [H]	96.7
isopropyl	CC(C)C1CCN(C#N)C(=O)C1	CC(C)[C]1CCN(C#N)C(=O)C1 + [H]	96.7
ethyl	CCC1CCN(C#N)C(=O)C1	CC[C]1CCN(C#N)C(=O)C1 + [H]	97.3
benzyl	N#CN1CCC(Cc2ccccc2)CC1=O	N#CN1CC[C](Cc2ccccc2)CC1=O + [H]	97.4
methyl	CC1CCN(C#N)C(=O)C1	C[C]1CCN(C#N)C(=O)C1 + [H]	97.6
bromo	N#CN1CCC(Br)CC1=O	N#CN1CC[C](Br)CC1=O + [H]	98.0
aminomethyl	N#CN1CCC(CN)CC1=O	N#CN1CC[C](CN)CC1=O + [H]	98.0
H	N#CN1CCCCC1=O	N#CN1CC[CH]CC1=O + [H]	98.9
trifluoromethyl	N#CN1CCC(C(F)(F)F)CC1=O	N#CN1CC[C](C(F)(F)F)CC1=O + [H]	100.1

Hydrogenation of the C=O bond with [H][H]:

substituent	molecule	product	reaction enthalpy (kcal/mol)
methoxy	COC(CC=O)CCO	COC(CCO)CCO	-17.7
H	O=CCCCCO	OCCCCCO	-16.7
trifluoromethoxy	O=CCC(CCO)OC(F)(F)F	OCCC(CCO)OC(F)(F)F	-16.2
cyclobutyl	O=CCC(CCO)C1CCC1	OCCC(CCO)C1CCC1	-15.7
aminomethyl	NCC(CC=O)CCO	NCC(CCO)CCO	-15.2
methyl	CC(CC=O)CCO	CC(CCO)CCO	-14.4
dihydroxyboryl	O=CCC(CCO)B(O)O	OCCC(CCO)B(O)O	-13.6
dimethylphosphino	CP(C)C(CC=O)CCO	CP(C)C(CCO)CCO	-13.1